Bond lengths and angles (computed, isolated molecules, atoms numbered as in the SMILES, hydrogens last):

C#CCB(O)O

{"bond": "C1#C2", "length_angstrom": 1.207}
{"bond": "C2-C3", "length_angstrom": 1.457}
{"bond": "C3-B4", "length_angstrom": 1.587}
{"bond": "B4-O5", "length_angstrom": 1.359}
{"bond": "B4-O6", "length_angstrom": 1.358}

{"angle": "C1-C2-C3", "value_degrees": 174.8}
{"angle": "C2-C3-B4", "value_degrees": 112.2}
{"angle": "C3-B4-O5", "value_degrees": 117.8}
{"angle": "C3-B4-O6", "value_degrees": 122.6}
{"angle": "O5-B4-O6", "value_degrees": 119.6}

C#CCBr

{"bond": "C1#C2", "length_angstrom": 1.204}
{"bond": "C2-C3", "length_angstrom": 1.447}
{"bond": "C3-Br4", "length_angstrom": 1.952}

{"angle": "C1-C2-C3", "value_degrees": 179.7}
{"angle": "C2-C3-Br4", "value_degrees": 111.3}

C#CCC#CCC=C

{"bond": "C1#C2", "length_angstrom": 1.204}
{"bond": "C2-C3", "length_angstrom": 1.466}
{"bond": "C3-C4", "length_angstrom": 1.466}
{"bond": "C4#C5", "length_angstrom": 1.205}
{"bond": "C5-C6", "length_angstrom": 1.460}
{"bond": "C6-C7", "length_angstrom": 1.506}
{"bond": "C7=C8", "length_angstrom": 1.330}

{"angle": "C1-C2-C3", "value_degrees": 179.6}
{"angle": "C2-C3-C4", "value_degrees": 112.5}
{"angle": "C3-C4-C5", "value_degrees": 179.7}
{"angle": "C4-C5-C6", "value_degrees": 178.3}
{"angle": "C5-C6-C7", "value_degrees": 114.0}
{"angle": "C6-C7-C8", "value_degrees": 125.3}